Bond dissociation enthalpy by substituent, calculated (isolated molecules, 298.15 K, machine-learned potential, ±0.5 kcal/mol)

substituent,molecule,product,bond dissociation enthalpy (kcal/mol)
methyl,Cc1ccc(O)[nH]1,Cc1[c]cc(O)[nH]1 + [H],119.2
ethyl,CCc1ccc(O)[nH]1,CCc1[c]cc(O)[nH]1 + [H],119.1
methoxy,COc1ccc(O)[nH]1,COc1[c]cc(O)[nH]1 + [H],120.0
carboxy,O=C(O)c1ccc(O)[nH]1,O=C(O)c1[c]cc(O)[nH]1 + [H],120.1
acetoxy,CC(=O)Oc1ccc(O)[nH]1,CC(=O)Oc1[c]cc(O)[nH]1 + [H],120.8
carbamoyl,NC(=O)c1ccc(O)[nH]1,NC(=O)c1[c]cc(O)[nH]1 + [H],118.6
amino,Nc1ccc(O)[nH]1,Nc1[c]cc(O)[nH]1 + [H],119.3
tert-butyl,CC(C)(C)c1ccc(O)[nH]1,CC(C)(C)c1[c]cc(O)[nH]1 + [H],118.8
vinyl,C=Cc1ccc(O)[nH]1,C=Cc1[c]cc(O)[nH]1 + [H],119.4
H,Oc1ccc[nH]1,Oc1c[c]c[nH]1 + [H],119.2
dimethylamino,CN(C)c1ccc(O)[nH]1,CN(C)c1[c]cc(O)[nH]1 + [H],119.3
fluoro,Oc1ccc(F)[nH]1,Oc1c[c]c(F)[nH]1 + [H],121.2

substituent,molecule,product,bond dissociation enthalpy (kcal/mol)
benzyl,CCOC(=O)C(O)Cc1ccccc1,C[CH]OC(=O)C(O)Cc1ccccc1 + [H],98.4
ethyl,CCOC(=O)C(O)CC,C[CH]OC(=O)C(O)CC + [H],98.3
formyl,CCOC(=O)C(O)C=O,C[CH]OC(=O)C(O)C=O + [H],98.6
amino,CCOC(=O)C(N)O,C[CH]OC(=O)C(N)O + [H],98.3
mercapto,CCOC(=O)C(O)S,C[CH]OC(=O)C(O)S + [H],98.4
carboxy,CCOC(=O)C(O)C(=O)O,C[CH]OC(=O)C(O)C(=O)O + [H],98.7
chloro,CCOC(=O)C(O)Cl,C[CH]OC(=O)C(O)Cl + [H],98.6
methyl,CCOC(=O)C(C)O,C[CH]OC(=O)C(C)O + [H],98.3
hydroxy,CCOC(=O)C(O)O,C[CH]OC(=O)C(O)O + [H],98.4
carbamoyl,CCOC(=O)C(O)C(N)=O,C[CH]OC(=O)C(O)C(N)=O + [H],98.7
cyclopropyl,CCOC(=O)C(O)C1CC1,C[CH]OC(=O)C(O)C1CC1 + [H],98.3
acetamido,CCOC(=O)C(O)NC(C)=O,C[CH]OC(=O)C(O)NC(C)=O + [H],98.3